# Geometry (computed, isolated molecules, Å, at the energy minimum)

23
C8H8BClO5
C -1.368 1.388 1.072
H -1.569 -2.180 2.370
Cl -0.390 4.679 -0.930
O 0.075 -2.086 0.564
C -1.333 2.711 0.655
H 2.636 0.883 -1.849
C -0.476 3.039 -0.382
O -0.682 -3.742 1.918
C 0.327 2.091 -1.003
C 0.025 -3.324 1.029
H 2.392 -0.761 -2.479
H 1.341 0.561 -3.032
C -0.580 0.389 0.489
H -1.947 3.468 1.118
C 0.272 0.767 -0.568
H -2.025 1.108 1.883
O 0.893 -4.079 0.360
O 1.022 -0.207 -1.129
B -0.717 -1.042 1.083
H 0.974 2.399 -1.806
H 0.822 -4.965 0.732
O -1.585 -1.252 2.090
C 1.894 0.156 -2.183

Structure: COc1cc(Cl)ccc1B(O)OC(=O)O

38
C16H15ClN4O2
C 1.490 -1.993 1.483
N -3.094 3.602 -0.757
H 1.986 -4.141 4.081
N -3.761 4.542 -1.338
N 3.794 -2.682 1.656
C -1.167 2.147 -1.511
C -0.477 -3.550 4.107
C 0.641 0.821 -2.262
H 0.066 -3.217 4.991
H 3.088 -1.386 0.212
C 3.451 -3.408 2.693
C -0.022 0.136 -1.064
H -1.541 -3.400 4.253
C 0.409 -1.211 0.801
C -0.448 2.653 -3.790
C 2.806 -1.983 1.065
C -0.839 1.241 -0.363
H 0.219 2.436 -4.613
C -0.338 1.916 -2.593
O -0.126 -2.768 2.974
O 0.964 -0.472 -0.262
H 1.601 1.235 -1.945
H -0.208 1.755 0.368
H -0.717 -0.633 -1.427
N -3.267 4.722 -2.584
C 1.170 -2.783 2.596
H -0.276 -4.606 3.928
C 2.166 -3.514 3.225
C -1.402 3.644 -3.931
H -0.363 -1.896 0.428
Cl 4.714 -4.315 3.464
H -1.724 0.873 0.155
H -1.498 4.207 -4.847
C -2.135 3.149 -1.634
H 0.827 0.132 -3.085
H -3.677 5.425 -3.171
H -0.079 -0.548 1.525
C -2.236 3.870 -2.828

Structure: COc1cc(Cl)ncc1CO[C@@H]1Cc2ccc3[nH]nnc3c2C1

27
C9H8ClN7O2
H -2.722 1.697 -1.108
C -0.453 1.426 0.791
C -0.024 -1.300 -3.377
C -1.252 -1.731 -1.539
N -1.207 1.980 -0.076
H -1.144 1.183 5.541
N -0.760 -0.017 2.718
C 2.870 0.580 -1.032
C 0.804 -0.534 -1.285
H 0.353 2.036 1.169
H -2.136 -2.179 -1.104
N -0.911 -0.769 4.674
H 3.441 0.996 -0.209
H 1.841 -0.265 -3.168
N -0.751 -1.139 3.437
O -2.253 1.154 -0.470
Cl 0.175 -1.426 -5.095
N -0.915 1.088 3.446
N -1.110 -1.835 -2.865
O 1.686 0.050 -0.451
N -0.609 -1.053 0.672
C -0.609 0.039 1.305
H 3.448 -0.205 -1.519
C -0.360 -1.073 -0.708
H 2.631 1.365 -1.749
C -1.009 0.584 4.659
C 0.976 -0.653 -2.656

Structure: COc1cc(Cl)ncc1/N=C(\C=N/O)n1ncnn1

27
C9H8ClN7O2
C -0.683 -1.322 0.464
N -3.465 -1.000 0.401
N 2.640 3.088 -2.704
N 1.056 1.594 -3.205
C -1.506 -2.097 1.267
C -1.278 -0.361 -0.374
O 0.659 -1.425 0.417
H -1.122 -2.851 1.933
N -0.539 0.418 -1.279
N 1.197 1.781 -1.898
H 0.904 -3.406 0.983
C 0.916 1.401 0.477
O 0.608 1.832 2.600
H 1.976 1.400 0.699
C 0.433 1.125 -0.893
H -0.146 2.034 3.160
C 1.967 2.423 -3.677
C -2.879 -1.871 1.190
C 1.260 -2.410 1.247
N 2.140 2.670 -1.579
H 2.326 -2.342 1.061
Cl -3.909 -2.822 2.211
H -3.134 0.433 -1.050
N 0.026 1.640 1.357
H 2.157 2.553 -4.726
H 1.055 -2.209 2.298
C -2.659 -0.274 -0.383

Structure: COc1cc(Cl)ncc1/N=C(\C=N\O)n1ncnn1